Calculated enthalpies of isomers (gas phase, 298.15 K):

C7H7F3O2S (±0.2 kcal/mol)

isomer,relative enthalpy (kcal/mol)
C=C/C=C(/C(=O)[S@@](C)=O)C(F)(F)F,0.0
C=C/C=C(\C(=O)[S@@](C)=O)C(F)(F)F,0.9

C6H8N2 (±0.18 kcal/mol)

isomer,relative enthalpy (kcal/mol)
C=C[C@@H]1C[N@@]1CC#N,0.0
C=C[C@@H]1C[N@]1CC#N,2.6

C5H10NO2P (±0.19 kcal/mol)

isomer,relative enthalpy (kcal/mol)
CP(C)[N@@]1C[C@@H]1C(=O)O,0.0
CP(C)[N@@]1C[C@H]1C(=O)O,3.8

C11H9N3 (±0.6 kcal/mol)

isomer,relative enthalpy (kcal/mol)
N#Cc1ccc(-c2ccc(N)cc2)[nH]1,0.0
C=Cc1nccc(-c2ccncc2)n1,13.3
N#CCC/N=C/c1ccc(C#N)cc1,18.5
N#Cc1ccc(N2C=CNC=C2)cc1,32.6
N#CC[N@@]1C[C@@H]1c1ccc(C#N)cc1,39.1
C#CCc1cc(-c2ccncc2)[nH]n1,51.4

C11H15NO (±0.6 kcal/mol)

isomer,relative enthalpy (kcal/mol)
OC1CCN(c2ccccc2)CC1,0.0
c1ccc(C[C@@H]2CNCCO2)cc1,6.0
C[C@@H]1CN(c2ccccc2)CCO1,6.6
CN1CCO[C@@H](c2ccccc2)C1,9.8
ON1CCC(c2ccccc2)CC1,25.7

C3H6OS2 (±0.3 kcal/mol)

isomer,relative enthalpy (kcal/mol)
O[C@@H]1CSCS1,0.0
COC(=S)CS,10.9
S/C=C\OCS,23.9
C[S@@](=O)/C=C/S,30.3